# Vibrations (calculated, gas phase, harmonic)

## CC(=O)Oc1ccncc1C(F)(F)F, C8H6F3NO2

Harmonic vibrations (cm^-1): 11, 52, 59, 94, 100, 131, 186, 244, 291, 320, 342, 382, 467, 475, 542, 542, 584, 601, 622, 682, 691, 764, 792, 823, 870, 934, 956, 1003, 1029, 1048, 1071, 1103, 1176, 1187, 1222, 1230, 1260, 1274, 1319, 1367, 1411, 1454, 1480, 1486, 1533, 1627, 1652, 1839, 3068, 3143, 3186, 3187, 3206, 3227
Zero-point energy: 84.8 kcal/mol
Entropy at 298.15 K (vibrations below 60 cm^-1 counted as 60): 468.9 J/(mol K)
Rotational constants (GHz): 0.859, 0.700, 0.440

## CC(=O)Oc1ccncc1C(N)=O, C8H8N2O3

Harmonic vibrations (cm^-1): 64, 76, 85, 119, 127, 143, 206, 261, 300, 354, 382, 421, 439, 500, 541, 556, 576, 591, 647, 682, 745, 753, 792, 837, 876, 937, 958, 1001, 1030, 1061, 1070, 1108, 1151, 1200, 1232, 1268, 1276, 1322, 1393, 1407, 1438, 1480, 1486, 1527, 1612, 1630, 1647, 1758, 1829, 3065, 3146, 3174, 3183, 3185, 3219, 3589, 3720
Zero-point energy: 98.9 kcal/mol
Entropy at 298.15 K (vibrations below 60 cm^-1 counted as 60): 450.8 J/(mol K)
Rotational constants (GHz): 1.252, 0.750, 0.534

## CC(=O)Oc1ccncc1C=O, C8H7NO3

Harmonic vibrations (cm^-1): 70, 87, 98, 109, 141, 204, 228, 290, 314, 414, 418, 442, 554, 561, 578, 675, 697, 747, 789, 844, 892, 936, 946, 1001, 1021, 1027, 1064, 1069, 1200, 1216, 1224, 1276, 1289, 1317, 1407, 1425, 1450, 1479, 1487, 1527, 1612, 1645, 1755, 1842, 2945, 3069, 3148, 3159, 3184, 3186, 3220
Zero-point energy: 87.6 kcal/mol
Entropy at 298.15 K (vibrations below 60 cm^-1 counted as 60): 428.3 J/(mol K)
Rotational constants (GHz): 1.816, 0.770, 0.608

## CC(=O)Oc1ccncc1CO, C8H9NO3

Harmonic vibrations (cm^-1): 52, 78, 87, 108, 124, 169, 242, 286, 325, 353, 430, 493, 516, 534, 564, 607, 644, 678, 773, 784, 842, 875, 943, 951, 977, 996, 1034, 1063, 1072, 1075, 1178, 1208, 1222, 1254, 1264, 1288, 1338, 1377, 1412, 1440, 1447, 1479, 1487, 1519, 1528, 1618, 1648, 1809, 3025, 3068, 3104, 3145, 3168, 3183, 3186, 3216, 3783
Zero-point energy: 103.0 kcal/mol
Entropy at 298.15 K (vibrations below 60 cm^-1 counted as 60): 438.1 J/(mol K)
Rotational constants (GHz): 1.497, 0.790, 0.576